Calculated geometry (isolated molecules, Å, at the energy minimum)

CS(=O)(=O)[C@@]12CCCCC[C@@H]1CCNC2, C11H21NO2S

36
CS(=O)(=O)[C@@]12CCCCC[C@@H]1CCNC2 C11H21NO2S
H -0.4502 -2.0658 -1.3250
H -2.3531 -0.4392 -0.2620
H 2.2848 -0.7231 1.6573
H 1.6050 -2.9784 1.7705
C 1.1894 -2.4080 0.9374
C -0.2161 -2.9251 0.6537
C 1.2875 -0.9169 1.2577
H 3.0385 0.8601 0.3321
H 1.5616 1.7873 2.1157
H 2.2236 3.0867 1.1380
S -0.5569 0.9410 -1.8974
C -0.7316 1.5989 0.7741
O -0.0158 2.2681 -2.0470
C -1.3714 -0.7264 0.1141
H -0.7904 -2.9288 1.5856
C -0.3785 0.4159 -0.1630
H -0.1458 -3.9659 0.3315
C -1.0000 -2.1278 -0.3852
H -1.9234 -2.6677 -0.6025
N 0.2031 2.7014 0.8414
H -1.7234 1.9856 0.5299
C 1.5559 2.2265 1.1135
H 2.0844 1.6902 -0.8893
H 0.5916 -0.6549 2.0593
H -2.7668 1.7235 -1.4691
H -1.4949 -0.7722 1.1993
H 1.3839 -0.6037 -0.8502
O -0.0625 -0.1066 -2.7484
C 1.1016 -0.0119 0.0234
H 1.8297 -2.6106 0.0740
C -2.2957 1.0927 -2.2177
H -2.7615 0.1154 -2.2763
C 2.0326 1.2071 0.0866
H -2.3288 1.5851 -3.1872
H -0.8099 1.1697 1.7773
H 0.2038 3.1780 -0.0520

Rotational constants (GHz): 0.727, 0.569, 0.411

CS(=O)(=O)[C@@]12CCCCN[C@H]1CCC2, C10H19NO2S

33
CS(=O)(=O)[C@@]12CCCCN[C@H]1CCC2 C10H19NO2S
C 0.0489 -0.3635 0.7611
C 0.5671 0.8130 -2.3059
H -0.9563 2.3387 1.1326
H 0.0912 1.1590 -3.2239
H -2.3098 0.0072 -1.1141
H 1.8649 -2.3076 -1.5233
O -2.3059 0.4828 1.6767
C 0.3703 0.9928 0.1010
H -0.1758 -2.2806 -0.2490
H 1.2991 -0.9099 -3.2910
H -0.3986 1.4747 3.1987
H -3.5619 -0.9665 -0.2617
C 0.7405 -0.6982 -2.3772
H -0.4528 2.2302 -1.2669
H 2.3619 -0.7403 -0.9489
C 0.4252 1.3590 2.5008
H 1.4638 0.9622 -0.0268
H 1.3165 1.7818 2.9610
H 1.5677 1.2705 -2.2597
H 0.2333 -0.8134 2.9028
C 0.6277 -1.6038 0.0412
H 1.2162 -2.1665 0.7671
S -1.7167 -0.6727 1.0557
H -2.1577 -1.7803 -0.9969
O -1.7908 -1.9368 1.7387
H 0.7010 2.9371 0.9846
C 0.6486 -0.1301 2.1639
H -0.2390 -1.1696 -2.4923
H 1.7153 -0.3487 2.0833
N -0.2605 1.2410 -1.1834
C 1.4818 -1.3383 -1.1990
C 0.0919 2.0511 1.1637
C -2.5071 -0.8741 -0.5130

Rotational constants (GHz): 0.864, 0.615, 0.527